Conformers of CS(=O)(=O)c1ccnc(C#N)n1, calculated (isolated molecules, atoms numbered as in the SMILES, hydrogens last, ±0.004 eV)

conformer,shape,relative energy (eV)
1,C1-S2-C5-C6 144°,0.000
2,C1-S2-C5-C6 0°,0.256